## Calculated enthalpies of isomers of C13H23NO (gas phase, 298.15 K, from a machine-learned potential, ±1 kJ/mol)

| isomer | ΔH relative to the lowest isomer listed (kJ/mol) |
| --- | --- |
| CC(=O)N[C@@H]1C[C@H]2CCCCCC[C@H]2C1 | 8 |
| CC(=O)N[C@H]1C[C@H]2CCCCCC[C@H]2C1 | 4 |
| CC(=O)NC1C[C@@H]2CCCCCC[C@H]2C1 | 0 |